Bond dissociation enthalpies of O=c1cc(C(F)(F)F)oc2ccccc12 (calculated, isolated molecules, 298.15 K, machine-learned potential, ±0.03 eV)

bond: radicals formed | bond dissociation enthalpy (eV)
C-C: O=c1c[c]oc2ccccc12 + F[C](F)F | 4.613
C-F: O=c1cc([C](F)F)oc2ccccc12 + [F] (fluorine atom) | 5.102
C-H: O=c1[c]c(C(F)(F)F)oc2ccccc12 + [H] (hydrogen atom) | 5.118
C-H: O=c1cc(C(F)(F)F)oc2[c]cccc12 + [H] (hydrogen atom) | 5.015
C-H: O=c1cc(C(F)(F)F)oc2c[c]ccc12 + [H] (hydrogen atom) | 4.915
C-H: O=c1cc(C(F)(F)F)oc2cc[c]cc12 + [H] (hydrogen atom) | 4.934
C-H: O=c1cc(C(F)(F)F)oc2ccc[c]c12 + [H] (hydrogen atom) | 5.012